Computed positions (Å), relaxed positions (Å), forces (eV/Å, ±0.009) and work on the way back, half of force times distance (eV), a distorted molecule. Atoms in the order of the SMILES, hydrogens last

C=C[C@@H]1C[C@H]1P(C)C

| atom | x (Å) | y (Å) | z (Å) | x0 (Å) | y0 (Å) | z0 (Å) | Fx (eV/Å) | Fy (eV/Å) | Fz (eV/Å) | work (eV) |
| --- | --- | --- | --- | --- | --- | --- | --- | --- | --- | --- |
| C1 | 1.208 | -2.484 | -1.766 | 1.248 | -2.550 | -1.917 | 2.062 | -1.793 | -3.973 | 0.400 |
| C2 | 1.603 | -1.408 | -1.042 | 1.600 | -1.525 | -1.140 | 1.765 | -2.499 | -6.230 | 0.449 |
| C3 | 0.841 | -1.019 | -0.008 | 0.941 | -1.138 | 0.127 | 1.133 | 0.190 | 7.839 | 0.574 |
| C4 | -0.403 | -1.698 | 0.404 | -0.430 | -1.611 | 0.481 | 0.199 | 2.750 | 0.359 | 0.131 |
| C5 | -0.229 | -0.053 | 0.096 | -0.228 | -0.169 | 0.080 | -1.467 | -1.786 | -0.922 | 0.110 |
| P6 | -0.243 | 1.243 | 1.384 | -0.340 | 1.121 | 1.349 | -3.559 | -2.300 | 0.233 | 0.309 |
| C7 | -2.135 | 1.679 | 1.147 | -2.085 | 1.638 | 1.101 | -1.326 | -0.162 | -0.415 | -0.020 |
| C8 | 0.433 | 2.504 | 0.423 | 0.497 | 2.492 | 0.458 | 1.121 | 1.724 | 7.330 | 0.154 |
| H9 | 1.782 | -2.876 | -2.861 | 1.770 | -2.748 | -2.841 | -1.292 | 1.541 | 3.450 | 0.141 |
| H10 | 0.402 | -3.226 | -1.605 | 0.440 | -3.215 | -1.649 | 0.418 | 1.068 | 0.525 | 0.002 |
| H11 | 2.457 | -0.828 | -1.414 | 2.431 | -0.898 | -1.445 | -0.356 | -0.167 | 0.311 | 0.006 |
| H12 | 1.537 | -0.957 | 0.938 | 1.613 | -0.981 | 0.962 | -1.136 | 0.106 | -1.369 | -0.061 |
| H13 | -0.485 | -1.922 | 1.446 | -0.633 | -1.813 | 1.524 | -0.158 | -0.240 | 0.293 | 0.010 |
| H14 | -0.965 | -2.265 | -0.296 | -0.950 | -2.247 | -0.220 | -0.448 | -0.065 | -0.364 | -0.018 |
| H15 | -0.619 | 0.035 | -0.932 | -0.566 | 0.088 | -0.920 | -0.352 | 0.912 | 0.613 | 0.019 |
| H16 | -2.438 | 1.743 | -0.012 | -2.299 | 1.849 | 0.052 | 0.949 | 0.308 | 2.456 | 0.161 |
| H17 | -2.872 | 0.832 | 1.512 | -2.751 | 0.848 | 1.446 | 1.728 | 1.601 | -0.280 | 0.127 |
| H18 | -2.385 | 2.671 | 1.729 | -2.286 | 2.532 | 1.690 | 0.371 | -1.889 | -1.303 | 0.175 |
| H19 | 0.128 | 2.572 | -0.455 | 0.090 | 2.632 | -0.545 | -3.209 | 1.165 | -7.520 | 0.434 |
| H20 | 0.401 | 3.381 | 1.084 | 0.376 | 3.418 | 1.020 | -0.294 | 0.292 | -0.800 | 0.035 |
| H21 | 1.412 | 2.289 | 0.387 | 1.562 | 2.279 | 0.382 | 3.851 | -0.755 | -0.231 | 0.293 |

Sum of the work: 3.430 eV. Energy above the relaxed shape: 3.478 eV